Isomers, computed (isolated molecules, 298.15 K)

C17H19N (±1.2 kJ/mol):

| isomer | enthalpy above the lowest of these (kJ/mol) |
| --- | --- |
| CC(C)(C)c1cccc(/C=C\c2ccncc2)c1 | 9 |
| CC(C)(C)c1cccc(/C=C/c2ccncc2)c1 | 0 |

C11H15N5O3 (±1.2 kJ/mol):

| isomer | enthalpy above the lowest of these (kJ/mol) |
| --- | --- |
| NC(=O)[C@@H]1N[C@](/C=C\c2ccnnc2)(NO)CCO1 | 26 |
| NC(=O)[C@@H]1N[C@@](/C=C/c2ccnnc2)(NO)CCO1 | 7 |
| NC(=O)[C@@H]1N[C@](/C=C/c2ccnnc2)(NO)CCO1 | 0 |

C11H9NO6 (±1.2 kJ/mol):

| isomer | enthalpy above the lowest of these (kJ/mol) |
| --- | --- |
| O=C(/C=C(/O)C(=O)O)Cc1ccc([N+](=O)[O-])cc1 | 3 |
| O=C(/C=C(\O)C(=O)O)Cc1ccc([N+](=O)[O-])cc1 | 0 |

C7H7F5O (±1 kJ/mol):

| isomer | enthalpy above the lowest of these (kJ/mol) |
| --- | --- |
| FC(F)[C@@H]1C[C@H]1/C=C\OC(F)(F)F | 0 |
| FC(F)[C@@H]1C[C@H]1/C=C/OC(F)(F)F | 0 |
| FC(F)[C@@H]1C[C@@H]1/C=C\OC(F)(F)F | 1 |
| FC(F)[C@@H]1C[C@@H]1/C=C/OC(F)(F)F | 3 |

C6H8FN (±0.8 kJ/mol):

| isomer | enthalpy above the lowest of these (kJ/mol) |
| --- | --- |
| C/C(=C/CF)CC#N | 2 |
| C/C(=C\CF)CC#N | 0 |

C9H9BBrF3N4O4 (±1.3 kJ/mol):

| isomer | enthalpy above the lowest of these (kJ/mol) |
| --- | --- |
| C[C@@]1(B(O)O)[C@H](Br)[C@]1(CC(F)(F)F)C(=O)C(=O)n1cnnn1 | 19 |
| C[C@@]1(B(O)O)[C@@H](Br)[C@@]1(CC(F)(F)F)C(=O)C(=O)n1cnnn1 | 4 |
| C[C@@]1(B(O)O)[C@@H](Br)[C@]1(CC(F)(F)F)C(=O)C(=O)n1cnnn1 | 4 |
| C[C@@]1(B(O)O)[C@H](Br)[C@@]1(CC(F)(F)F)C(=O)C(=O)n1cnnn1 | 0 |

C12H14BrN3O2 (±3 kJ/mol):

| isomer | enthalpy above the lowest of these (kJ/mol) |
| --- | --- |
| N[C@@H]1CCC[C@@]2(C#Cc3ncc(Br)o3)OCN[C@@H]12 | 0 |
| C#C[C@@H]1CNC[C@@H]2C[C@](N)([N+](=O)[O-])[C@H]2[C@]1(Br)C#C | 415 |

C17H25N3O4 (±1.4 kJ/mol):

| isomer | enthalpy above the lowest of these (kJ/mol) |
| --- | --- |
| CN(CO[C@@H](O)[C@@H]1N[C@H](/C=N/O)[C@H]2CCCO[C@H]21)c1ccccc1 | 0 |
| CN(CO[C@@H](O)[C@@H]1N[C@H](/C=N\O)[C@@H]2CCCO[C@H]21)c1ccccc1 | 9 |
| CN(CO[C@@H](O)[C@@H]1N[C@H](/C=N/O)[C@@H]2CCCO[C@H]21)c1ccccc1 | 2 |
| CN(CO[C@@H](O)[C@H]1N[C@@H](/C=N/O)[C@@H]2CCCO[C@H]21)c1ccccc1 | 24 |